**Bond dissociation enthalpy by substituent (calculated, gas phase, 298.15 K, from a machine-learned potential, ±2 kJ/mol)**

| substituent | molecule | product | bond dissociation enthalpy (kJ/mol) |
| --- | --- | --- | --- |
| dimethylamino | CN(C)c1ccc2c(S)c[nH]c2c1 | CN(C)c1ccc2c(c1)[N]C=C2S + [H] | 350 |
| amino | Nc1ccc2c(S)c[nH]c2c1 | Nc1ccc2c(c1)[N]C=C2S + [H] | 352 |
| methoxy | COc1ccc2c(S)c[nH]c2c1 | COc1ccc2c(c1)[N]C=C2S + [H] | 354 |
| methylthio | CSc1ccc2c(S)c[nH]c2c1 | CSc1ccc2c(c1)[N]C=C2S + [H] | 356 |
| hydroxy | Oc1ccc2c(S)c[nH]c2c1 | Oc1ccc2c(c1)[N]C=C2S + [H] | 357 |
| cyclopropyl | Sc1c[nH]c2cc(C3CC3)ccc12 | SC1=C[N]c2cc(C3CC3)ccc21 + [H] | 358 |
| mercapto | Sc1ccc2c(S)c[nH]c2c1 | SC1=C[N]c2cc(S)ccc21 + [H] | 359 |
| vinyl | C=Cc1ccc2c(S)c[nH]c2c1 | C=Cc1ccc2c(c1)[N]C=C2S + [H] | 359 |
| isopropyl | CC(C)c1ccc2c(S)c[nH]c2c1 | CC(C)c1ccc2c(c1)[N]C=C2S + [H] | 361 |
| phenyl | Sc1c[nH]c2cc(-c3ccccc3)ccc12 | SC1=C[N]c2cc(-c3ccccc3)ccc21 + [H] | 361 |
| ethyl | CCc1ccc2c(S)c[nH]c2c1 | CCc1ccc2c(c1)[N]C=C2S + [H] | 361 |
| methyl | Cc1ccc2c(S)c[nH]c2c1 | Cc1ccc2c(c1)[N]C=C2S + [H] | 361 |
| fluoro | Fc1ccc2c(S)c[nH]c2c1 | Fc1ccc2c(c1)[N]C=C2S + [H] | 362 |
| tert-butyl | CC(C)(C)c1ccc2c(S)c[nH]c2c1 | CC(C)(C)c1ccc2c(c1)[N]C=C2S + [H] | 362 |
| benzyl | Sc1c[nH]c2cc(Cc3ccccc3)ccc12 | SC1=C[N]c2cc(Cc3ccccc3)ccc21 + [H] | 362 |
| acetamido | CC(=O)Nc1ccc2c(S)c[nH]c2c1 | CC(=O)Nc1ccc2c(c1)[N]C=C2S + [H] | 362 |
| hydroxymethyl | OCc1ccc2c(S)c[nH]c2c1 | OCc1ccc2c(c1)[N]C=C2S + [H] | 363 |
| acetoxy | CC(=O)Oc1ccc2c(S)c[nH]c2c1 | CC(=O)Oc1ccc2c(c1)[N]C=C2S + [H] | 363 |
| aminomethyl | NCc1ccc2c(S)c[nH]c2c1 | NCc1ccc2c(c1)[N]C=C2S + [H] | 363 |
| ethynyl | C#Cc1ccc2c(S)c[nH]c2c1 | C#Cc1ccc2c(c1)[N]C=C2S + [H] | 363 |
| H | Sc1c[nH]c2ccccc12 | SC1=C[N]c2ccccc21 + [H] | 363 |
| chloro | Sc1c[nH]c2cc(Cl)ccc12 | SC1=C[N]c2cc(Cl)ccc21 + [H] | 363 |
| bromo | Sc1c[nH]c2cc(Br)ccc12 | SC1=C[N]c2cc(Br)ccc21 + [H] | 364 |
| acetyl | CC(=O)c1ccc2c(S)c[nH]c2c1 | CC(=O)c1ccc2c(c1)[N]C=C2S + [H] | 367 |
| methoxycarbonyl | COC(=O)c1ccc2c(S)c[nH]c2c1 | COC(=O)c1ccc2c(c1)[N]C=C2S + [H] | 367 |
| carbamoyl | NC(=O)c1ccc2c(S)c[nH]c2c1 | NC(=O)c1ccc2c(c1)[N]C=C2S + [H] | 367 |
| cyano | N#Cc1ccc2c(S)c[nH]c2c1 | N#Cc1ccc2c(c1)[N]C=C2S + [H] | 368 |
| carboxy | O=C(O)c1ccc2c(S)c[nH]c2c1 | O=C(O)c1ccc2c(c1)[N]C=C2S + [H] | 368 |
| formyl | O=Cc1ccc2c(S)c[nH]c2c1 | O=Cc1ccc2c(c1)[N]C=C2S + [H] | 368 |
| trifluoromethyl | FC(F)(F)c1ccc2c(S)c[nH]c2c1 | FC(F)(F)c1ccc2c(c1)[N]C=C2S + [H] | 368 |
| nitro | O=[N+]([O-])c1ccc2c(S)c[nH]c2c1 | O=[N+]([O-])c1ccc2c(c1)[N]C=C2S + [H] | 370 |
| methylsulfonyl | CS(=O)(=O)c1ccc2c(S)c[nH]c2c1 | CS(=O)(=O)c1ccc2c(c1)[N]C=C2S + [H] | 370 |